# Conformers, calculated (gas phase, atoms numbered as in the SMILES, hydrogens last, ±0.4 kJ/mol)

## N#C[C@H]1CC[C@H]2C[C@@H](C(N)=O)C[C@@H]2C1

conformer: shape | relative energy (kJ/mol)
1: C7-C8-C9-N10 -77°; C8-C9-N10-H24 9°; C2 on C3 axial; C7 on C6 equatorial; C12 on C13 equatorial | 0.00
2: C7-C8-C9-N10 -143°; C8-C9-N10-H24 -175° | 22.15
3: C7-C8-C9-N10 -136°; C8-C9-N10-H24 6° | 22.28
4: C7-C8-C9-N10 -101°; C8-C9-N10-H24 179° | 22.87

## OCC/C(=C\c1cccs1)C1CC1

1: H14-O1-C2-C3 53°; O1-C2-C3-C4 -61°; C2-C3-C4-C5 107°; C4-C5-C6-C7 -35°; C3-C4-C11-C12 89° | 0.00
2: H14-O1-C2-C3 -53°; O1-C2-C3-C4 -56°; C2-C3-C4-C5 117°; C4-C5-C6-C7 108°; C3-C4-C11-C12 88° | 7.01
3: H14-O1-C2-C3 -40°; O1-C2-C3-C4 63°; C2-C3-C4-C5 -109°; C4-C5-C6-C7 -50°; C3-C4-C11-C12 -163° | 8.44
4: H14-O1-C2-C3 -52°; O1-C2-C3-C4 -55°; C2-C3-C4-C5 141°; C4-C5-C6-C7 35°; C3-C4-C11-C12 -149° | 8.45

## SC[P@](COC[C@H]1CCOc2ncccc2C1)n1ccnn1

1: H23-S1-C2-P3 -65°; S1-C2-P3-C4 -70°; C2-P3-C4-O5 -43°; P3-C4-O5-C6 -177°; C4-O5-C6-C7 168° | 0.00
2: H23-S1-C2-P3 56°; S1-C2-P3-C4 -77°; C2-P3-C4-O5 87°; P3-C4-O5-C6 79°; C4-O5-C6-C7 -175° | 1.51
3: H23-S1-C2-P3 80°; S1-C2-P3-C4 -66°; C2-P3-C4-O5 -35°; P3-C4-O5-C6 -168°; C4-O5-C6-C7 68° | 4.26
4: H23-S1-C2-P3 78°; S1-C2-P3-C4 -73°; C2-P3-C4-O5 -166°; P3-C4-O5-C6 164°; C4-O5-C6-C7 -157° | 7.13
5: H23-S1-C2-P3 60°; S1-C2-P3-C4 171°; C2-P3-C4-O5 -170°; P3-C4-O5-C6 159°; C4-O5-C6-C7 -149° | 7.46

## COC(=O)OCCc1cnc(C(C)(C)C)c2ccc(O)cc12

1: C1-O2-C3-O4 0°; O2-C3-O5-C6 179°; C3-O5-C6-C7 -79°; O5-C6-C7-C8 178°; C6-C7-C8-C9 102° | 0.00
2: C1-O2-C3-O4 3°; O2-C3-O5-C6 170°; C3-O5-C6-C7 -94°; O5-C6-C7-C8 63°; C6-C7-C8-C9 -96° | 1.16
3: C1-O2-C3-O4 4°; O2-C3-O5-C6 178°; C3-O5-C6-C7 -77°; O5-C6-C7-C8 -56°; C6-C7-C8-C9 -86° | 2.13
4: C1-O2-C3-O4 3°; O2-C3-O5-C6 169°; C3-O5-C6-C7 -94°; O5-C6-C7-C8 62°; C6-C7-C8-C9 -97° | 2.38
5: C1-O2-C3-O4 0°; O2-C3-O5-C6 179°; C3-O5-C6-C7 -79°; O5-C6-C7-C8 -59°; C6-C7-C8-C9 101° | 4.45

## CO[C@](C)(O)C(F)F

1: C1-O2-C3-C4 58°; O2-C3-O5-H15 -64°; O2-C3-C6-F7 72° | 0.00
2: C1-O2-C3-C4 54°; O2-C3-O5-H15 -56°; O2-C3-C6-F7 60° | 4.05
3: C1-O2-C3-C4 -180°; O2-C3-O5-H15 66°; O2-C3-C6-F7 67° | 10.54
4: C1-O2-C3-C4 -69°; O2-C3-O5-H15 -43°; O2-C3-C6-F7 46° | 13.39
5: C1-O2-C3-C4 -61°; O2-C3-O5-H15 -54°; O2-C3-C6-F7 179° | 17.04